Tautomers, computed (gas phase, 298.15 K, ±3 kJ/mol)

| tautomer A | tautomer B | ΔH (A to B) (kJ/mol) | ΔG (A to B) (kJ/mol) |
| --- | --- | --- | --- |
| CC(C)=c1ccc2cccc(=CO)c2c1 | CC(C)c1ccc2cccc(C=O)c2c1 | -160 | -155 |
| CC(C)=c1ccc2c(c1)C(C=O)C=CC=2 | CC(C)c1ccc2cccc(C=O)c2c1 | -169 | -161 |
| CC(C)=c1cccc2ccc(=C(O)O)cc12 | CC(C)c1cccc2ccc(C(=O)O)cc12 | -234 | -228 |
| CC(C)=c1cccc2c1=CC(C(=O)O)C=C2 | CC(C)c1cccc2ccc(C(=O)O)cc12 | -189 | -186 |
| CC(C)=c1cccc2c1=CC(C=O)C=C2 | CC(C)c1cccc2ccc(C=O)cc12 | -193 | -188 |
| CC(C)=c1cccc2ccc(=CO)cc12 | CC(C)c1cccc2ccc(C=O)cc12 | -170 | -167 |
| CC(C)c1cccc2c1CC(=O)C=C2 | CC(C)c1cccc2ccc(O)cc12 | -36 | -33 |